Bonds broken and formed, calculated (isolated molecules, 298.15 K, bond dissociation enthalpies in kJ/mol, ±2 kJ/mol)

C=C(COC=CF)S(C)=O + C (methane) → CF (fluoromethane) + C=COCC(=C)S(C)=O
Broken: F-C in C=C(COC=CF)S(C)=O 500.1, C-H in C (methane) 438.0
Formed: F-C in CF (fluoromethane) 461.5, C-H in C=COCC(=C)S(C)=O 471.8
ΔH = 938.1 - 933.3 = 4.8 kJ/mol